Distorted molecules, calculated positions (Å) and forces (eV/Å, ±0.009). Atoms in the order of the SMILES, hydrogens last

**CC#C[C@@H]1C(=O)OC[C@@H]1Oc1ccccc1**

Energy above the relaxed shape: 1.639 eV

atom x y z Fx Fy Fz
C1 -0.948 3.712 0.597 -0.755 -1.793 3.822
C2 -0.948 2.259 1.021 0.024 2.322 -0.972
C3 -0.879 1.091 1.246 -0.127 -2.961 0.657
C4 -0.856 -0.379 1.611 0.951 2.248 0.698
C5 -0.941 -0.493 3.146 0.955 -0.482 -1.408
O6 -1.851 -0.558 3.874 -2.946 0.303 0.877
O7 0.256 -0.644 3.655 4.205 -0.569 -0.648
C8 1.317 -0.678 2.572 -4.156 3.606 -0.664
C9 0.488 -1.020 1.318 1.728 3.546 -0.110
O10 1.220 -0.407 0.199 -0.974 -1.211 0.516
C11 0.750 -0.712 -1.080 0.593 -0.044 2.228
C12 -0.272 -1.555 -1.315 -3.052 -2.744 -0.452
C13 -0.720 -1.800 -2.656 2.293 0.876 0.984
C14 0.026 -1.234 -3.664 0.704 2.196 -2.846
C15 1.145 -0.274 -3.446 -3.448 -3.650 2.786
C16 1.455 -0.132 -2.093 1.490 2.133 -2.254
H17 -1.988 3.984 0.438 0.183 0.398 -0.026
H18 -0.377 3.772 -0.258 1.200 0.558 -1.758
H19 -0.492 4.238 1.495 -0.632 -0.096 -1.467
H20 -1.650 -0.904 1.196 -1.561 -0.663 -0.838
H21 1.715 0.344 2.470 -0.208 -0.337 0.115
H22 2.078 -1.317 2.698 2.310 -2.578 1.304
H23 0.454 -2.047 1.279 -0.346 -2.359 -0.713
H24 -0.817 -2.201 -0.556 0.952 1.347 -0.644
H25 -1.497 -2.496 -2.858 -0.535 -0.277 -0.080
H26 -0.305 -1.326 -4.754 0.451 -0.205 1.638
H27 1.643 0.169 -4.246 0.762 0.673 -0.969
H28 2.248 0.568 -1.838 -0.061 -0.238 0.225

**COC(CS(C)(=O)=O)(OC)c1ccncc1**

Energy above the relaxed shape: 1.058 eV

atom x y z Fx Fy Fz
C1 2.813 -0.153 -1.101 2.793 0.312 -1.827
O2 2.133 -1.051 -0.388 -5.699 1.110 3.339
C3 0.842 -0.141 0.229 0.645 -0.668 0.288
C4 0.149 -1.163 1.144 0.678 -0.105 -0.364
S5 -1.331 -0.678 2.019 -0.126 0.008 0.064
C6 -2.657 -0.871 0.868 0.001 -0.015 0.014
O7 -1.240 0.706 2.379 0.023 0.024 -0.004
O8 -1.508 -1.673 3.037 0.043 0.035 -0.057
O9 1.281 1.007 0.878 0.200 -1.065 -0.728
C10 2.044 0.802 2.060 0.106 -0.003 0.197
C11 -0.087 0.320 -0.880 0.601 -0.482 -0.149
C12 -0.392 -0.543 -1.928 -0.047 -0.029 -0.018
C13 -1.309 -0.132 -2.887 -0.006 -0.011 0.008
N14 -1.924 1.054 -2.866 0.018 0.002 -0.006
C15 -1.611 1.875 -1.861 -0.026 -0.022 0.023
C16 -0.709 1.560 -0.849 0.088 0.059 0.076
H17 3.515 -0.874 -1.508 0.999 0.749 -0.877
H18 3.349 0.594 -0.517 0.001 0.137 0.118
H19 2.287 0.344 -1.916 -0.273 -0.023 -0.020
H20 0.828 -1.468 1.939 -0.027 -0.036 0.022
H21 -0.096 -2.052 0.566 0.003 -0.016 0.012
H22 -2.684 -1.904 0.530 -0.002 0.002 -0.002
H23 -3.553 -0.640 1.440 0.017 -0.002 -0.006
H24 -2.543 -0.179 0.041 -0.002 0.011 -0.012
H25 2.555 1.740 2.253 -0.020 -0.008 -0.012
H26 1.393 0.572 2.905 -0.006 0.011 -0.038
H27 2.780 0.009 1.923 -0.030 0.008 -0.049
H28 0.079 -1.513 -2.000 0.036 0.002 0.005
H29 -1.565 -0.785 -3.711 0.005 0.001 0.003
H30 -2.114 2.834 -1.859 0.011 -0.006 0.010
H31 -0.510 2.251 -0.045 -0.006 0.020 -0.008

**CCO/C=C/N**

Energy above the relaxed shape: 0.345 eV

atom x y z Fx Fy Fz
C1 -0.320 -1.087 -2.309 -2.411 -1.988 -3.688
C2 0.121 -0.501 -1.100 2.105 1.542 2.708
O3 -0.985 -0.233 -0.280 -0.710 -0.017 0.332
C4 -0.743 0.353 0.928 1.808 0.000 -0.242
C5 0.482 0.722 1.397 -1.736 -0.016 -0.020
N6 0.606 1.449 2.608 0.446 0.425 -1.306
H7 0.506 -1.343 -3.006 -0.419 0.199 0.580
H8 -1.018 -0.388 -2.875 0.815 -0.830 0.684
H9 -0.913 -2.042 -2.118 0.772 1.160 -0.257
H10 0.849 -1.143 -0.551 -0.417 0.255 -0.253
H11 0.642 0.455 -1.301 -0.028 -0.238 0.117
H12 -1.644 0.508 1.491 -0.179 0.048 0.080
H13 1.403 0.587 0.854 -0.051 -0.045 -0.055
H14 1.271 1.028 3.185 1.423 -0.589 0.952
H15 -0.211 1.492 3.151 -1.415 0.094 0.369